Computed geometry and vibrations of [N-]=[N+]=NC(=O)C[C@@H](O)CC=O, C5H7N3O3 (isolated molecules, Å, at the energy minimum)

18
[N-]=[N+]=NC(=O)C[C@@H](O)CC=O C5H7N3O3
N 4.5657 1.8808 -0.6800
N 3.4882 1.7818 -0.3844
N 2.2855 1.7804 -0.0317
C 1.7003 0.4957 -0.1590
O 2.3037 -0.4703 -0.5695
C 0.2663 0.4934 0.2838
C -0.4228 -0.8256 -0.0328
O 0.2001 -1.9048 0.6412
C -1.8678 -0.8283 0.4203
C -2.7745 0.0839 -0.3511
O -2.4198 0.7970 -1.2602
H 0.2520 0.6760 1.3615
H -0.2442 1.3266 -0.1990
H -0.3902 -0.9838 -1.1145
H 1.0983 -1.9540 0.2971
H -2.2660 -1.8429 0.3355
H -1.9414 -0.5732 1.4822
H -3.8335 0.0674 -0.0394

Frequencies (harmonic, cm-1): 38, 63, 96, 105, 125, 153, 200, 228, 298, 347, 423, 454, 518, 547, 560, 605, 701, 718, 785, 876, 923, 931, 971, 1080, 1091, 1113, 1144, 1209, 1217, 1253, 1293, 1361, 1365, 1406, 1420, 1450, 1453, 1471, 1749, 1777, 2214, 2937, 3029, 3036, 3051, 3075, 3113, 3787
Zero-point energy: 345 kJ/mol
Entropy at 298.15 K (vibrations below 60 cm^-1 counted as 60): 441.1 J/(mol K)
Rotational constants (GHz): 2.383, 0.533, 0.460